Bond dissociation enthalpy by substituent, calculated (gas phase, 298.15 K, from a machine-learned potential, ±0.5 kcal/mol)

| substituent | molecule | product | bond dissociation enthalpy (kcal/mol) |
| --- | --- | --- | --- |
| tert-butyl | CSCC(=O)Nc1cccc(C(C)(C)C)c1 | CSCC(=O)Nc1[c]ccc(C(C)(C)C)c1 + [H] | 113.3 |
| acetyl | CSCC(=O)Nc1cccc(C(C)=O)c1 | CSCC(=O)Nc1[c]ccc(C(C)=O)c1 + [H] | 113.5 |
| carbamoyl | CSCC(=O)Nc1cccc(C(N)=O)c1 | CSCC(=O)Nc1[c]ccc(C(N)=O)c1 + [H] | 113.5 |
| formyl | CSCC(=O)Nc1cccc(C=O)c1 | CSCC(=O)Nc1[c]ccc(C=O)c1 + [H] | 113.5 |
| hydroxymethyl | CSCC(=O)Nc1cccc(CO)c1 | CSCC(=O)Nc1[c]ccc(CO)c1 + [H] | 113.5 |
| carboxy | CSCC(=O)Nc1cccc(C(=O)O)c1 | CSCC(=O)Nc1[c]ccc(C(=O)O)c1 + [H] | 113.6 |
| methyl | CSCC(=O)Nc1cccc(C)c1 | CSCC(=O)Nc1[c]ccc(C)c1 + [H] | 113.6 |
| phenyl | CSCC(=O)Nc1cccc(-c2ccccc2)c1 | CSCC(=O)Nc1[c]ccc(-c2ccccc2)c1 + [H] | 113.6 |
| vinyl | C=Cc1cccc(NC(=O)CSC)c1 | C=Cc1cc[c]c(NC(=O)CSC)c1 + [H] | 113.6 |
| methoxycarbonyl | COC(=O)c1cccc(NC(=O)CSC)c1 | COC(=O)c1cc[c]c(NC(=O)CSC)c1 + [H] | 113.6 |
| methylsulfonyl | CSCC(=O)Nc1cccc(S(C)(=O)=O)c1 | CSCC(=O)Nc1[c]ccc(S(C)(=O)=O)c1 + [H] | 113.6 |
| aminomethyl | CSCC(=O)Nc1cccc(CN)c1 | CSCC(=O)Nc1[c]ccc(CN)c1 + [H] | 113.7 |
| ethynyl | C#Cc1cccc(NC(=O)CSC)c1 | C#Cc1cc[c]c(NC(=O)CSC)c1 + [H] | 113.8 |
| nitro | CSCC(=O)Nc1cccc([N+](=O)[O-])c1 | CSCC(=O)Nc1[c]ccc([N+](=O)[O-])c1 + [H] | 113.9 |
| acetamido | CSCC(=O)Nc1cccc(NC(C)=O)c1 | CSCC(=O)Nc1[c]ccc(NC(C)=O)c1 + [H] | 114.0 |
| fluoro | CSCC(=O)Nc1cccc(F)c1 | CSCC(=O)Nc1[c]ccc(F)c1 + [H] | 114.2 |
| amino | CSCC(=O)Nc1cccc(N)c1 | CSCC(=O)Nc1[c]ccc(N)c1 + [H] | 114.3 |
| methoxy | COc1cccc(NC(=O)CSC)c1 | COc1cc[c]c(NC(=O)CSC)c1 + [H] | 114.4 |
| hydroxy | CSCC(=O)Nc1cccc(O)c1 | CSCC(=O)Nc1[c]ccc(O)c1 + [H] | 114.4 |
| dimethylamino | CSCC(=O)Nc1cccc(N(C)C)c1 | CSCC(=O)Nc1[c]ccc(N(C)C)c1 + [H] | 114.4 |

| substituent | molecule | product | bond dissociation enthalpy (kcal/mol) |
| --- | --- | --- | --- |
| diazomethyl | CC(C)(C)CC(O)CC=[N+]=[N-] | CC(C)(C)CC(O)[CH]C=[N+]=[N-] + [H] | 75.6 |
| vinyl | C=CCC(O)CC(C)(C)C | C=C[CH]C(O)CC(C)(C)C + [H] | 87.5 |
| ethynyl | C#CCC(O)CC(C)(C)C | C#C[CH]C(O)CC(C)(C)C + [H] | 90.9 |
| formyl | CC(C)(C)CC(O)CC=O | CC(C)(C)CC(O)[CH]C=O + [H] | 92.7 |
| acetamido | CC(=O)NCC(O)CC(C)(C)C | CC(=O)N[CH]C(O)CC(C)(C)C + [H] | 93.8 |
| mercapto | CC(C)(C)CC(O)CS | CC(C)(C)CC(O)[CH]S + [H] | 95.8 |
| carbamoyl | CC(C)(C)CC(O)CC(N)=O | CC(C)(C)CC(O)[CH]C(N)=O + [H] | 96.5 |
| methoxycarbonyl | COC(=O)CC(O)CC(C)(C)C | COC(=O)[CH]C(O)CC(C)(C)C + [H] | 96.9 |
| methoxy | COCC(O)CC(C)(C)C | CO[CH]C(O)CC(C)(C)C + [H] | 97.1 |
| nitrosooxy | CC(C)(C)CC(O)CON=O | CC(C)(C)CC(O)[CH]ON=O + [H] | 97.8 |
| tert-butyl | CC(C)(C)CC(O)CC(C)(C)C | CC(C)(C)[CH]C(O)CC(C)(C)C + [H] | 98.1 |
| nitro | CC(C)(C)CC(O)C[N+](=O)[O-] | CC(C)(C)CC(O)[CH][N+](=O)[O-] + [H] | 98.5 |
| chloro | CC(C)(C)CC(O)CCl | CC(C)(C)CC(O)[CH]Cl + [H] | 99.5 |
| dimethoxyphosphoryl | COP(=O)(CC(O)CC(C)(C)C)OC | COP(=O)([CH]C(O)CC(C)(C)C)OC + [H] | 100.2 |
| methylsulfonyloxy | CC(C)(C)CC(O)COS(C)(=O)=O | CC(C)(C)CC(O)[CH]OS(C)(=O)=O + [H] | 100.5 |
| bromo | CC(C)(C)CC(O)CBr | CC(C)(C)CC(O)[CH]Br + [H] | 100.6 |
| aminomethyl | CC(C)(C)CC(O)CCN | CC(C)(C)CC(O)[CH]CN + [H] | 101.0 |
| methylsulfonyl | CC(C)(C)CC(O)CS(C)(=O)=O | CC(C)(C)CC(O)[CH]S(C)(=O)=O + [H] | 101.4 |
| H | CC(O)CC(C)(C)C | [CH2]C(O)CC(C)(C)C + [H] | 101.9 |
| phosphono | CC(C)(C)CC(O)CP(=O)(O)O | CC(C)(C)CC(O)[CH]P(=O)(O)O + [H] | 102.4 |